Reaction energies, computed (isolated molecules, 298.15 K, ±0.03 eV)

reaction: type; reaction enthalpy (eV); Gibbs energy of reaction (eV)
CCn1cccc1C + C -> CC + Cc1cccn1C: exchange of groups with methane; 0.197; 0.136
CCn1cccc1N + ClCl -> CCn1c(N)ccc1Cl + Cl: chlorination of the aromatic ring; -1.211; -1.189
CCn1cnc(SC)n1 + OO -> CCn1cnc(S(C)=O)n1 + O: oxidation of the sulfur atom with hydrogen peroxide; -1.967; -1.908